# Bond lengths and angles of CO/C(CC(F)(F)F)=N\CCl (calculated, isolated molecules, atoms numbered as in the SMILES, hydrogens last)

bond: length (Å)
C1-O2: 1.427
O2-C3: 1.346
C3-C4: 1.506
C4-C5: 1.511
C5-F6: 1.342
C5-F7: 1.337
C5-F8: 1.329
C3=N9: 1.270
N9-C10: 1.439
C10-Cl11: 1.797
C1-H12: 1.084
C1-H13: 1.087
C1-H14: 1.089
C4-H15: 1.085
C4-H16: 1.087
C10-H17: 1.087
C10-H18: 1.082

angle: value (degrees)
C1-O2-C3: 120.3
O2-C3-C4: 120.2
O2-C3-N9: 121.5
C4-C3-N9: 118.2
C3-C4-C5: 112.8
C4-C5-F6: 112.1
C4-C5-F7: 110.2
C4-C5-F8: 112.2
F6-C5-F7: 107.1
F6-C5-F8: 107.2
F7-C5-F8: 107.7
C3-N9-C10: 117.0
N9-C10-Cl11: 111.2